Molecules relaxed and distorted: calculated positions (Å); atoms in the order of the SMILES, hydrogens last

**Oc1ccnc(CF)n1**

8.065 eV higher:
atom x y z
O1 1.461 -1.556 -1.743
C2 0.815 -0.588 -1.062
C3 1.111 0.724 -1.475
C4 0.016 1.650 -0.671
N5 -0.342 1.278 0.506
C6 -0.370 0.108 0.724
C7 -1.478 -0.377 1.802
F8 -2.310 -1.050 1.406
N9 0.353 -0.856 -0.092
H10 1.517 -2.470 -1.325
H11 1.488 1.131 -2.378
H12 0.303 2.648 -0.970
H13 -1.756 0.302 2.334
H14 -0.842 -1.030 2.744

Relaxed:
atom x y z
O1 1.596 -1.490 -1.669
C2 0.907 -0.558 -1.002
C3 0.967 0.770 -1.429
C4 0.236 1.668 -0.686
N5 -0.506 1.310 0.377
C6 -0.484 0.021 0.682
C7 -1.313 -0.425 1.852
F8 -2.354 -1.220 1.397
N9 0.203 -0.939 0.047
H10 1.418 -2.330 -1.230
H11 1.554 1.059 -2.285
H12 0.226 2.719 -0.943
H13 -1.733 0.440 2.354
H14 -0.716 -1.024 2.537

**C#CCCCc1ccc(F)cc1**

1.783 eV higher:
atom x y z
C1 -3.334 -1.507 -0.862
C2 -2.215 -1.782 -0.445
C3 -0.874 -2.025 0.152
C4 -0.480 -1.330 1.387
C5 -0.594 0.150 1.315
C6 0.316 0.811 0.371
C7 -0.108 1.178 -0.842
C8 0.777 1.602 -1.819
C9 2.153 1.817 -1.478
F10 2.995 2.310 -2.334
C11 2.551 1.445 -0.160
C12 1.573 0.912 0.738
H13 -4.196 -1.342 -1.164
H14 -0.108 -1.728 -0.669
H15 -0.714 -3.144 0.216
H16 0.465 -1.685 1.744
H17 -1.187 -1.805 2.209
H18 -0.439 0.583 2.443
H19 -1.675 0.405 1.087
H20 -1.127 0.996 -1.151
H21 0.535 1.983 -2.794
H22 3.595 1.459 0.079
H23 1.954 0.623 1.714

Relaxed:
atom x y z
C1 -3.285 -1.535 -0.790
C2 -2.167 -1.777 -0.405
C3 -0.817 -2.050 0.084
C4 -0.532 -1.380 1.430
C5 -0.651 0.146 1.382
C6 0.315 0.765 0.407
C7 -0.098 1.155 -0.866
C8 0.805 1.675 -1.789
C9 2.129 1.801 -1.416
F10 3.008 2.304 -2.301
C11 2.580 1.429 -0.163
C12 1.662 0.911 0.743
H13 -4.268 -1.339 -1.136
H14 -0.097 -1.702 -0.659
H15 -0.684 -3.128 0.175
H16 0.478 -1.655 1.740
H17 -1.222 -1.771 2.180
H18 -0.470 0.544 2.381
H19 -1.670 0.416 1.106
H20 -1.138 1.042 -1.143
H21 0.493 1.981 -2.777
H22 3.623 1.550 0.089
H23 2.001 0.618 1.728